## Computed enthalpies of isomers (isolated molecules, 298.15 K)

### C12H11NO2 (±0.011 eV)

isomer,ΔH relative to the lowest isomer listed (eV)
Cc1ccc(CC(=O)/C=C(\O)C#N)cc1,0.000
Cc1ccc(CC(=O)/C=C(/O)C#N)cc1,0.430

### C8H10O2 (±0.02 eV)

isomer,ΔH relative to the lowest isomer listed (eV)
OCc1ccccc1CO,0.000
C=C/C=C/C=C/C(=O)OC,0.888
C=C[C@H]1C=C(CC(=O)O)C1,1.168
C=CCC(=O)/C=C/[C@H]1CO1,2.256

### C3H5NO3 (±0.007 eV)

isomer,ΔH relative to the lowest isomer listed (eV)
C[C@H]1O[C@@H]1[N+](=O)[O-],0.000
C[C@H]1O[C@H]1[N+](=O)[O-],0.043

### C10H15BrF3NO2 (±0.012 eV)

isomer,ΔH relative to the lowest isomer listed (eV)
C[C@]12CC[C@H](N)[C@H]1O[C@@H](Br)[C@H]2COC(F)(F)F,0.000
C[C@]12CC[C@@H](N)[C@H]1O[C@H](Br)[C@H]2COC(F)(F)F,0.007
C[C@]12CC[C@@H](N)[C@H]1O[C@@H](Br)[C@@H]2COC(F)(F)F,0.047
C[C@]12CC[C@H](N)[C@@H]1O[C@@H](Br)[C@H]2COC(F)(F)F,0.717

### C7H11NO2 (±0.009 eV)

isomer,ΔH relative to the lowest isomer listed (eV)
CCC(=O)/C=C\CC(N)=O,0.000
CCC(=O)/C=C/CC(N)=O,0.084

### C8H10OS2 (±0.02 eV)

isomer,ΔH relative to the lowest isomer listed (eV)
CSc1cccc(OCS)c1,0.000
CC(C)[C@H]1Oc2cscc2S1,0.024
C[S@](=O)Cc1cccc(S)c1,0.107
C=C(C)c1ccc([S@](C)=O)s1,0.870